Tautomeric equilibria, computed (isolated molecules, 298.15 K, ±1.5 kJ/mol):

tautomer A	tautomer B	ΔH (A to B) (kJ/mol)	ΔG (A to B) (kJ/mol)
O=c1cc(CF)cc[nH]1	Oc1cc(CF)ccn1	-2.6	-2.6
O=c1cc(OC(F)(F)F)cc[nH]1	Oc1cc(OC(F)(F)F)ccn1	-1.9	-1.2
O=c1cc(Oc2ccccc2)cc[nH]1	Oc1cc(Oc2ccccc2)ccn1	0.7	1.3
OC1=NC=CC(=S)C1	Oc1cc(S)ccn1	-82.8	-81.7
Oc1cc(=S)cc[nH]1	Oc1cc(S)ccn1	-50.6	-51.3
OC1=CC(=S)CC=N1	Oc1cc(S)ccn1	-103.0	-101.4
O=C1CC(=S)CC=N1	Oc1cc(S)ccn1	-110.0	-108.0